Torsional profiles, calculated (gas phase, the rest relaxed at each angle, atoms numbered as in the SMILES, hydrogens last, ±0.1 kcal/mol)

C=C[C@@H]1CCN=N1:

C1-C2-C3-C4 angle (degrees): energy (kcal/mol)
0: 0.4
30: 1.8
60: 2.0
90: 1.0
120: 0.5
150: 1.3
180: 1.8
210: 0.7
240: 0.0
270: 0.8
300: 1.5
330: 0.3

CO[SiH2]CF:

C1-O2-Si3-C4 angle (degrees): energy (kcal/mol)
0: 2.5
30: 1.7
60: 0.7
90: 0.7
120: 1.1
150: 0.4
180: 0.0
210: 0.4
240: 1.1
270: 0.7
300: 0.7
330: 1.7